Molecules relaxed and distorted: computed positions (Å); atoms in the order of the SMILES, hydrogens last

C[S@](=O)/N=C\C=C\[SiH3]

9.071 eV higher:
Positions:
C1 3.520 -0.298 0.321
S2 2.006 -1.400 0.265
O3 1.578 -1.546 -0.926
N4 1.070 -0.352 1.317
C5 0.070 0.213 1.338
C6 -1.072 -0.072 0.156
C7 -1.981 0.733 -0.083
Si8 -3.494 0.366 -1.217
H9 3.125 0.319 -0.177
H10 3.874 -0.561 1.484
H11 4.395 -1.090 -0.202
H12 -0.377 0.769 1.982
H13 -0.497 -0.524 -0.803
H14 -2.239 1.448 0.994
H15 -2.707 -0.228 -2.373
H16 -3.709 1.862 -1.833
H17 -4.475 -0.076 -0.595

Relaxed:
Positions:
C1 3.533 -0.496 0.401
S2 1.992 -1.412 0.431
O3 1.503 -1.411 -0.960
N4 1.244 -0.303 1.452
C5 0.087 0.204 1.237
C6 -0.820 0.055 0.097
C7 -2.012 0.680 0.110
Si8 -3.242 0.549 -1.276
H9 3.339 0.475 -0.049
H10 3.912 -0.395 1.414
H11 4.216 -1.074 -0.216
H12 -0.287 0.847 2.034
H13 -0.504 -0.564 -0.731
H14 -2.246 1.289 0.982
H15 -2.661 -0.274 -2.351
H16 -3.564 1.896 -1.789
H17 -4.492 -0.066 -0.787

C(=C\c1ccncc1)/OCc1ccccc1

Relaxed:
Positions:
C1 0.031 -1.725 0.828
C2 0.653 -0.538 0.836
C3 0.864 0.240 2.057
C4 0.843 -0.306 3.344
C5 1.027 0.525 4.440
N6 1.242 1.842 4.359
C7 1.280 2.357 3.127
C8 1.102 1.613 1.968
O9 -0.214 -2.521 -0.234
C10 0.301 -2.098 -1.490
C11 -0.445 -0.932 -2.087
C12 0.223 -0.040 -2.920
C13 -0.457 1.023 -3.507
C14 -1.811 1.205 -3.252
C15 -2.481 0.319 -2.415
C16 -1.803 -0.748 -1.837
H17 -0.365 -2.172 1.729
H18 0.969 -0.076 -0.089
H19 0.707 -1.366 3.501
H20 1.009 0.109 5.439
H21 1.459 3.422 3.064
H22 1.137 2.100 1.003
H23 1.363 -1.859 -1.391
H24 0.206 -2.974 -2.129
H25 1.282 -0.172 -3.107
H26 0.072 1.710 -4.151
H27 -2.340 2.034 -3.699
H28 -3.532 0.458 -2.210
H29 -2.320 -1.434 -1.180

1.102 eV higher:
Positions:
C1 0.031 -1.725 0.828
C2 0.653 -0.538 0.836
C3 0.864 0.240 2.057
C4 0.843 -0.306 3.344
C5 1.027 0.525 4.440
N6 1.242 1.842 4.359
C7 1.280 2.357 3.127
C8 1.102 1.613 1.968
O9 -0.214 -2.521 -0.234
C10 0.301 -2.098 -1.490
C11 -0.608 -0.910 -2.056
C12 0.223 -0.040 -2.920
C13 -0.457 1.023 -3.507
C14 -1.811 1.205 -3.252
C15 -2.481 0.319 -2.415
C16 -1.803 -0.748 -1.837
H17 -0.365 -2.172 1.729
H18 0.969 -0.076 -0.089
H19 0.707 -1.366 3.501
H20 1.009 0.109 5.439
H21 1.459 3.422 3.064
H22 1.137 2.100 1.003
H23 1.363 -1.859 -1.391
H24 0.206 -2.974 -2.129
H25 1.282 -0.172 -3.107
H26 0.072 1.710 -4.151
H27 -2.340 2.034 -3.699
H28 -3.532 0.458 -2.210
H29 -2.320 -1.434 -1.180

CC#C/C=C\C(=O)O

0.276 eV higher:
Positions:
C1 1.028 -1.906 2.189
C2 0.145 -1.299 1.216
C3 -0.542 -0.789 0.335
C4 -1.374 -0.193 -0.680
C5 -1.128 0.868 -1.384
C6 0.133 1.622 -1.389
O7 1.097 1.431 -0.655
O8 0.104 2.645 -2.228
H9 1.962 -1.337 2.299
H10 1.250 -2.900 1.952
H11 0.486 -1.893 3.141
H12 -2.325 -0.705 -0.780
H13 -1.878 1.184 -2.107
H14 0.983 3.142 -2.115

Relaxed:
Positions:
C1 1.015 -1.889 2.212
C2 0.151 -1.299 1.199
C3 -0.521 -0.764 0.348
C4 -1.373 -0.197 -0.631
C5 -1.112 0.875 -1.400
C6 0.141 1.646 -1.333
O7 1.083 1.435 -0.614
O8 0.114 2.672 -2.216
H9 1.950 -1.336 2.280
H10 1.243 -2.924 1.965
H11 0.530 -1.873 3.186
H12 -2.332 -0.684 -0.765
H13 -1.848 1.212 -2.114
H14 0.959 3.128 -2.118

C=C[C@H]1O[C@H]1[S@@](C)=O

Relaxed:
Positions:
C1 1.570 1.719 -2.078
C2 0.955 0.774 -1.367
C3 -0.180 1.114 -0.493
O4 -1.298 0.192 -0.457
C5 -0.556 0.382 0.724
S6 0.363 -1.020 1.399
C7 -1.123 -1.976 1.728
O8 1.077 -1.727 0.314
H9 2.411 1.482 -2.712
H10 1.251 2.752 -2.038
H11 1.265 -0.260 -1.390
H12 -0.492 2.153 -0.530
H13 -1.061 0.914 1.529
H14 -1.649 -2.113 0.786
H15 -1.741 -1.455 2.458
H16 -0.792 -2.930 2.128

0.397 eV higher:
Positions:
C1 1.570 1.719 -2.078
C2 0.955 0.774 -1.367
C3 -0.180 1.114 -0.493
O4 -1.298 0.192 -0.457
C5 -0.556 0.382 0.724
S6 0.363 -1.020 1.399
C7 -1.123 -1.976 1.728
O8 1.148 -1.798 0.205
H9 2.411 1.482 -2.712
H10 1.251 2.752 -2.038
H11 1.265 -0.260 -1.390
H12 -0.492 2.153 -0.530
H13 -1.061 0.914 1.529
H14 -1.649 -2.113 0.786
H15 -1.741 -1.455 2.458
H16 -0.792 -2.930 2.128